## Isomers, computed (gas phase, 298.15 K)

### C12H19N5O4S (±0.04 eV)

isomer	enthalpy above the lowest of these (eV)
CO[C@@H](C#N)C(=O)N(C#N)[C@@H]1[C@@H]([C@@H](CO)NO)CCS[C@H]1N	1.629
COC(=O)c1nnncc1CS[C@@H]1NCNC[C@@]1(O)CCO	1.089
O=C(O)n1cnc(S(=O)(=O)C/N=C/[C@@H]2CCCCNCC2)n1	0.000

### C10H15N3O (±0.03 eV)

isomer	enthalpy above the lowest of these (eV)
C=C(NO)c1cc(C)nnc1C(C)C	3.798
CC(C)c1ccc(/C=N/O)c(CN)n1	2.442
CC(C)(C)Cc1ncc(/C=N/O)cn1	2.382
O[C@@H](c1cccnn1)[C@H]1CCCCN1	2.089
O[C@@H](c1ccncn1)C1CCNCC1	1.245
C=CN1[C@@H](C#N)CCC[C@H]1NC(C)=O	1.241
CN(C)CNc1cccc(C(N)=O)c1	0.882
CN(C)c1cccc(NCC(N)=O)c1	0.853
O=C(NC1CCCCC1)c1ccn[nH]1	0.647
CC[C@@]1(C)CCOc2ncnc(N)c21	0.506
NC(N)C(=O)NCCc1ccccc1	0.354
CC(=O)Nc1ccnc(C(C)(C)C)n1	0.000

### C11H16N2O2 (±0.011 eV)

isomer	enthalpy above the lowest of these (eV)
C[C@H]1CC[C@@H](Oc2ccnc(O)n2)CC1	0.013
C[C@H]1CC[C@H](Oc2ccnc(O)n2)CC1	0.000

### C8H6ClNOS (±0.02 eV)

isomer	enthalpy above the lowest of these (eV)
ClCc1cc(-c2cccs2)no1	0.052
ClCc1cc(-c2cccs2)on1	0.000

### C12H11NO3 (±0.03 eV)

isomer	enthalpy above the lowest of these (eV)
CC(=O)Oc1ccc(Oc2ccccc2)[nH]1	1.370
CC(=O)Oc1cccc2cc(C(C)=O)[nH]c12	0.189
CC(=O)Oc1cc2cccc(C(C)=O)c2[nH]1	0.159
COC(=O)c1cc2cccc(C(C)=O)c2[nH]1	0.052
COC(=O)c1cccc2cc(C(C)=O)[nH]c12	0.000

### C11H13N (±0.02 eV)

isomer	enthalpy above the lowest of these (eV)
C#CC[C@@H](CN)c1ccccc1	1.818
Cc1ccc(/C=C/C=C/N)cc1	0.678
Cc1ccc(CCCC#N)cc1	0.000

### C6H7FO2 (±0.008 eV)

isomer	enthalpy above the lowest of these (eV)
C=C[C@@H]1C[C@H](F)OC1=O	0.045
C=C[C@@H]1C[C@@H](F)OC1=O	0.000

### C10H12O3 (±0.02 eV)

isomer	enthalpy above the lowest of these (eV)
COC(=O)c1ccc(C2CCC2)o1	0.804
O=C(O)Cc1ccc(C2CCC2)o1	0.362
COCc1cccc(OC(C)=O)c1	0.000